Computed bond dissociation enthalpy by substituent (isolated molecules, 298.15 K, ±0.5 kcal/mol)

substituent: molecule; product; bond dissociation enthalpy (kcal/mol)
- acetyl: CC(=O)c1ccccc1CN; CC(=O)c1cc[c]cc1CN + [H]; 112.6
- ethyl: CCc1ccccc1CN; CCc1cc[c]cc1CN + [H]; 112.7
- cyclopropyl: NCc1ccccc1C1CC1; NCc1c[c]ccc1C1CC1 + [H]; 112.7
- cyano: N#Cc1ccccc1CN; N#Cc1cc[c]cc1CN + [H]; 112.9
- dimethylamino: CN(C)c1ccccc1CN; CN(C)c1cc[c]cc1CN + [H]; 112.9
- carboxy: NCc1ccccc1C(=O)O; NCc1c[c]ccc1C(=O)O + [H]; 113.0
- acetamido: CC(=O)Nc1ccccc1CN; CC(=O)Nc1cc[c]cc1CN + [H]; 113.3
- fluoro: NCc1ccccc1F; NCc1c[c]ccc1F + [H]; 113.4

- vinyl: C=CCNC(=O)OCCl; C=C[CH]NC(=O)OCCl + [H]; 80.0
- aminomethyl: NCCNC(=O)OCCl; NC[CH]NC(=O)OCCl + [H]; 93.0
- methyl: CCNC(=O)OCCl; C[CH]NC(=O)OCCl + [H]; 93.2
- hydroxymethyl: O=C(NCCO)OCCl; O=C(N[CH]CO)OCCl + [H]; 93.5
- acetamido: CC(=O)NCNC(=O)OCCl; CC(=O)N[CH]NC(=O)OCCl + [H]; 93.8
- methylsulfonyl: CS(=O)(=O)CNC(=O)OCCl; CS(=O)(=O)[CH]NC(=O)OCCl + [H]; 93.8
- H: CNC(=O)OCCl; [CH2]NC(=O)OCCl + [H]; 94.4
- bromo: O=C(NCBr)OCCl; O=C(N[CH]Br)OCCl + [H]; 97.4

- 2-furyl: ClC(CCc1ccco1)C1CC1; [CH2]C(Cl)C1CC1 + [CH2]c1ccco1; 76.0
- 4-chlorophenyl: Clc1ccc(CCC(Cl)C2CC2)cc1; [CH2]c1ccc(Cl)cc1 + [CH2]C(Cl)C1CC1; 78.8
- methyl: CCCC(Cl)C1CC1; [CH2]C + [CH2]C(Cl)C1CC1; 89.0
- chloro: ClCCC(Cl)C1CC1; [CH2]Cl + [CH2]C(Cl)C1CC1; 89.5
- H: CCC(Cl)C1CC1; [CH3] + [CH2]C(Cl)C1CC1; 90.0
- nitro: O=[N+]([O-])CCC(Cl)C1CC1; [CH2][N+](=O)[O-] + [CH2]C(Cl)C1CC1; 91.3